## Tautomers, calculated (gas phase, 298.15 K, ±0.4 to 0.8 kcal/mol)

tautomer A                          tautomer B                          ΔH (A to B) (kcal/mol)  ΔG (A to B) (kcal/mol)  B at equilibrium (%)
CCC=C(O)N=CF                        CCCC(=O)N=CF                        -13.8                   -14.0                   >99
C=C(O)NC(NC(=O)c1ccccc1)S(C)(=O)=O  CC(=O)NC(NC(=O)c1ccccc1)S(C)(=O)=O  -25.2                   -25.8                   >99
CC(O)=NC(N=C(O)c1ccccc1)S(C)(=O)=O  CC(=O)NC(NC(=O)c1ccccc1)S(C)(=O)=O  -17.4                   -18.7                   >99
CC(O)=NC(NC(=O)c1ccccc1)S(C)(=O)=O  CC(=O)NC(NC(=O)c1ccccc1)S(C)(=O)=O  -9.1                    -10.0                   >99
CC(=O)NC(N=C(O)c1ccccc1)S(C)(=O)=O  CC(=O)NC(NC(=O)c1ccccc1)S(C)(=O)=O  -6.8                    -7.4                    >99
O=C(O)c1cc(C(=O)O)[nH]c(=S)c1       O=C(O)c1cc(S)nc(C(=O)O)c1           -1.9                    -2.1                    97
COc1ccc(C(C)C=CO)cc1                COc1ccc(C(C)CC=O)cc1                -8.5                    -9.2                    >99
C=CCOC(C=C)NC(=C)O                  C=CCOC(C=C)NC(C)=O                  -27.4                   -28.2                   >99
C=CCOC(C=C)N=C(C)O                  C=CCOC(C=C)NC(C)=O                  -12.6                   -13.6                   >99
CC(C)(C)C=CC(=CO)c1ccc(N)cc1        CC(C)(C)C=CC(C=O)c1ccc(N)cc1        0.2                     -0.4                    67
CC=C(O)OCCc1ccccc1                  CCC(=O)OCCc1ccccc1                  -26.0                   -26.0                   >99
C=C(O)NCOC(O)C(=N)Br                CC(=O)NCOC(=O)C(N)Br                -46.1                   -47.0                   >99
CC(=O)NCOC(O)C(=N)Br                CC(=O)NCOC(=O)C(N)Br                -22.2                   -22.1                   >99
CC(=O)NCOC(O)=C(N)Br                CC(=O)NCOC(=O)C(N)Br                -26.0                   -26.9                   >99
C=C(O)NCOC(O)=C(N)Br                CC(=O)NCOC(=O)C(N)Br                -52.0                   -52.5                   >99
O=P(O)(O)C=C(O)NCC(F)(F)F           O=C(CP(=O)(O)O)NCC(F)(F)F           -13.3                   -13.5                   >99
O=P(O)(O)CC(O)=NCC(F)(F)F           O=C(CP(=O)(O)O)NCC(F)(F)F           -14.2                   -14.1                   >99
Cc1ccc2[nH]c(O)nc2c1                Cc1ccc2nc(O)[nH]c2c1                0.0                     0.0                     50
Cc1ccc2[nH]c(=O)[nH]c2c1            Cc1ccc2nc(O)[nH]c2c1                11.5                    11.7                    <1
C=C(O)c1cc(C(C)C)ccc1C(C)(C)C       CC(=O)c1cc(C(C)C)ccc1C(C)(C)C       -11.8                   -12.3                   >99